Proton affinities of CC(=O)Nc1cc(C#N)nc(N)n1, calculated (gas phase, 298.15 K, ±0.6 kcal/mol):

ion formed,atom,proton affinity (kcal/mol)
CC(=O)Nc1cc(C#N)nc(N)[nH+]1,N,216.9
CC(=O)Nc1cc(C#N)[nH+]c(N)n1,N,216.0
CC(=[OH+])Nc1cc(C#N)nc(N)n1,O,211.6
CC(=O)Nc1cc(C#N)nc([NH3+])n1,N,198.0
CC(=O)Nc1cc(C#[NH+])nc(N)n1,N,194.0